Reaction enthalpies from bond strengths, calculated (isolated molecules, 298.15 K, bond dissociation enthalpies in kJ/mol, machine-learned potential, ±2 kJ/mol)

CCC1CC(C(C)=O)C(=O)O1 + bromine (BrBr) → hydrogen bromide (Br) + CC(=O)C1CC(CCBr)OC1=O: ΔH -43.7 kJ/mol
  broken: H-C in CCC1CC(C(C)=O)C(=O)O1 426.8, Br-Br in bromine (BrBr) 192.5
  formed: H-Br in hydrogen bromide (Br) 364.7, C-Br in CC(=O)C1CC(CCBr)OC1=O 298.3

CCC1CC(C)C(=O)O1 + methane (C) → propane (CCC) + CC1CCOC1=O: ΔH 32.7 kJ/mol
  broken: C-C in CCC1CC(C)C(=O)O1 373.8, C-H in methane (C) 438.0
  formed: C-C in propane (CCC) 372.4, C-H in CC1CCOC1=O 406.7

CCC1CC(C=O)C(=O)O1 + methane (C) → CCCC1CC(C=O)C(=O)O1 + hydrogen ([H][H]): ΔH 52.8 kJ/mol
  broken: C-H in CCC1CC(C=O)C(=O)O1 427.2, C-H in methane (C) 438.0
  formed: C-C in CCCC1CC(C=O)C(=O)O1 377.0, H-H in hydrogen ([H][H]) 435.4

CCC1CC(CN)C(=O)O1 + chlorine (ClCl) → NCC1CC(CCCl)OC1=O + hydrogen chloride (Cl): ΔH -117.0 kJ/mol
  broken: C-H in CCC1CC(CN)C(=O)O1 426.8, Cl-Cl in chlorine (ClCl) 242.0
  formed: C-Cl in NCC1CC(CCCl)OC1=O 354.7, H-Cl in hydrogen chloride (Cl) 431.1

CCC1CC(CO)C(=O)O1 + bromine (BrBr) → O=C1OC(Br)CC1CO + bromoethane (CCBr): ΔH -16.1 kJ/mol
  broken: C-C in CCC1CC(CO)C(=O)O1 376.4, Br-Br in bromine (BrBr) 192.5
  formed: C-Br in O=C1OC(Br)CC1CO 288.5, C-Br in bromoethane (CCBr) 296.5

CCC1CC(Cc2ccccc2)C(=O)O1 + bromine (BrBr) → hydrogen bromide (Br) + CC(Br)C1CC(Cc2ccccc2)C(=O)O1: ΔH -54.5 kJ/mol
  broken: H-C in CCC1CC(Cc2ccccc2)C(=O)O1 417.6, Br-Br in bromine (BrBr) 192.5
  formed: H-Br in hydrogen bromide (Br) 364.7, C-Br in CC(Br)C1CC(Cc2ccccc2)C(=O)O1 299.9